Reaction thermochemistry, calculated (isolated molecules, 298.15 K, ±0.03 eV):

reaction	type	reaction enthalpy (eV)	ΔG (eV)	log10 K
N#Cc1ncccc1O + O[N+](=O)[O-] ⇌ N#Cc1nc([N+](=O)[O-])ccc1O + O	nitration of the aromatic ring with nitric acid	-1.147	-1.090	18.4
N#Cc1ncccc1O + ClCl ⇌ N#Cc1nc(Cl)ccc1O + Cl	chlorination of the aromatic ring	-1.254	-1.234	20.9
N#Cc1ncccc1O + ClCl ⇌ N#Cc1nccc(Cl)c1O + Cl	chlorination of the aromatic ring	-1.146	-1.124	19.0
N#Cc1ncccc1O + O ⇌ NC(=O)c1ncccc1O	addition of water to the C≡N bond	-1.325	-0.800	13.5
N#Cc1ncccc1O + C ⇌ C#N + Cc1ncccc1O	exchange of groups with methane	0.268	0.240	-4.1
N#Cc1ncccc1O + O[N+](=O)[O-] ⇌ N#Cc1nccc([N+](=O)[O-])c1O + O	nitration of the aromatic ring with nitric acid	-1.117	-1.044	17.6
N#Cc1ncccc1S + O[N+](=O)[O-] ⇌ N#Cc1nccc([N+](=O)[O-])c1S + O	nitration of the aromatic ring with nitric acid	-1.019	-0.936	15.8
N#Cc1ncccc1S + C ⇌ C#N + Cc1ncccc1S	exchange of groups with methane	0.226	0.201	-3.4
N#Cc1ncccc1S + O ⇌ NC(=O)c1ncccc1S	addition of water to the C≡N bond	-1.063	-0.545	9.2
N#Cc1ncccc1S + ClCl ⇌ N#Cc1ncc(Cl)cc1S + Cl	chlorination of the aromatic ring	-1.199	-1.179	19.9
N#Cc1ncccc1S + O[N+](=O)[O-] ⇌ N#Cc1ncc([N+](=O)[O-])cc1S + O	nitration of the aromatic ring with nitric acid	-1.104	-1.047	17.7
N#Cc1ncccc1S + ClCl ⇌ N#Cc1nc(Cl)ccc1S + Cl	chlorination of the aromatic ring	-1.265	-1.245	21.0
NCc1cccnc1F + ClCl ⇌ NCc1cc(Cl)cnc1F + Cl	chlorination of the aromatic ring	-1.205	-1.191	20.1
NCc1cccnc1F + O[N+](=O)[O-] ⇌ NCc1ccc([N+](=O)[O-])nc1F + O	nitration of the aromatic ring with nitric acid	-1.203	-1.150	19.4
NCc1cccnc1F + ClCl ⇌ NCc1ccc(Cl)nc1F + Cl	chlorination of the aromatic ring	-1.291	-1.276	21.6
NCc1cccnc1F + C ⇌ CN + Cc1cccnc1F	exchange of groups with methane	0.164	0.070	-1.2
NCc1cccnc1F + O[N+](=O)[O-] ⇌ NCc1c([N+](=O)[O-])ccnc1F + O	nitration of the aromatic ring with nitric acid	-1.087	-1.017	17.2
NCc1cccnc1F + ClCl ⇌ NC(Cl)c1cccnc1F + Cl	chlorination of a saturated carbon	-1.412	-1.376	23.3
NCc1cccnc1O + ClCl ⇌ NCc1ccc(Cl)nc1O + Cl	chlorination of the aromatic ring	-1.325	-1.279	21.6
NCc1cccnc1O + O[N+](=O)[O-] ⇌ NCc1c([N+](=O)[O-])ccnc1O + O	nitration of the aromatic ring with nitric acid	-1.122	-1.060	17.9
NCc1cccnc1O + C ⇌ CN + Cc1cccnc1O	exchange of groups with methane	0.183	0.086	-1.5
NCc1cccnc1O + ClCl ⇌ NC(Cl)c1cccnc1O + Cl	chlorination of a saturated carbon	-1.438	-1.406	23.8
NCc1cccnc1O + O[N+](=O)[O-] ⇌ NCc1cc([N+](=O)[O-])cnc1O + O	nitration of the aromatic ring with nitric acid	-1.294	-1.211	20.5
NCc1cccnc1O + ClCl ⇌ NCc1c(Cl)ccnc1O + Cl	chlorination of the aromatic ring	-1.247	-1.201	20.3
NCc1cccnc1S + ClCl ⇌ NC(Cl)c1cccnc1S + Cl	chlorination of a saturated carbon	-1.392	-1.359	23.0
NCc1cccnc1S + O[N+](=O)[O-] ⇌ NCc1ccc([N+](=O)[O-])nc1S + O	nitration of the aromatic ring with nitric acid	-1.257	-1.205	20.4
NCc1cccnc1S + C ⇌ CN + Cc1cccnc1S	exchange of groups with methane	0.156	0.065	-1.1
NCc1cccnc1S + O[N+](=O)[O-] ⇌ NCc1cc([N+](=O)[O-])cnc1S + O	nitration of the aromatic ring with nitric acid	-1.261	-1.208	20.4
NCc1cccnc1S + ClCl ⇌ NCc1c(Cl)ccnc1S + Cl	chlorination of the aromatic ring	-1.258	-1.239	20.9
NCc1cccnc1S + ClCl ⇌ NCc1ccc(Cl)nc1S + Cl	chlorination of the aromatic ring	-1.325	-1.313	22.2
NCc1ncccc1F + ClCl ⇌ NCc1nc(Cl)ccc1F + Cl	chlorination of the aromatic ring	-1.301	-1.280	21.6
NCc1ncccc1F + O[N+](=O)[O-] ⇌ NCc1ncc([N+](=O)[O-])cc1F + O	nitration of the aromatic ring with nitric acid	-1.185	-1.129	19.1
NCc1ncccc1F + C ⇌ CN + Cc1ncccc1F	exchange of groups with methane	0.164	0.073	-1.2
NCc1ncccc1F + ClCl ⇌ NC(Cl)c1ncccc1F + Cl	chlorination of a saturated carbon	-1.480	-1.431	24.2
NCc1ncccc1F + ClCl ⇌ NCc1nccc(Cl)c1F + Cl	chlorination of the aromatic ring	-1.158	-1.134	19.2
NCc1ncccc1F + O[N+](=O)[O-] ⇌ NCc1nccc([N+](=O)[O-])c1F + O	nitration of the aromatic ring with nitric acid	-0.926	-0.869	14.7
Nc1cccnc1Br + ClCl ⇌ Nc1cc(Cl)cnc1Br + Cl	chlorination of the aromatic ring	-1.223	-1.204	20.4
Nc1cccnc1Br + O[N+](=O)[O-] ⇌ Nc1c([N+](=O)[O-])ccnc1Br + O	nitration of the aromatic ring with nitric acid	-1.273	-1.222	20.7
Nc1cccnc1Br + ClCl ⇌ Nc1ccc(Cl)nc1Br + Cl	chlorination of the aromatic ring	-1.280	-1.261	21.3
Nc1cccnc1Br + O[N+](=O)[O-] ⇌ Nc1ccc([N+](=O)[O-])nc1Br + O	nitration of the aromatic ring with nitric acid	-1.257	-1.200	20.3
Nc1cccnc1Br + Cl ⇌ Nc1cccnc1Cl + Br	exchange of bromine for chlorine	0.032	0.032	-0.5
Nc1cccnc1N + ClCl ⇌ Nc1nccc(Cl)c1N + Cl	chlorination of the aromatic ring	-1.329	-1.303	22.0
Nc1cccnc1N + ClCl ⇌ Nc1ccc(Cl)nc1N + Cl	chlorination of the aromatic ring	-1.328	-1.308	22.1
Nc1cccnc1N + O[N+](=O)[O-] ⇌ Nc1ccc([N+](=O)[O-])nc1N + O	nitration of the aromatic ring with nitric acid	-1.335	-1.278	21.6
Nc1cccnc1N + O[N+](=O)[O-] ⇌ Nc1cc([N+](=O)[O-])cnc1N + O	nitration of the aromatic ring with nitric acid	-1.337	-1.281	21.6
Nc1ncccc1CO + O[N+](=O)[O-] ⇌ Nc1nc([N+](=O)[O-])ccc1CO + O	nitration of the aromatic ring with nitric acid	-1.332	-1.273	21.5
Nc1ncccc1CO + O[N+](=O)[O-] ⇌ Nc1nccc([N+](=O)[O-])c1CO + O	nitration of the aromatic ring with nitric acid	-1.204	-1.147	19.4
Nc1ncccc1CO + C ⇌ CO + Cc1cccnc1N	exchange of groups with methane	0.233	0.133	-2.2
Nc1ncccc1CO + ClCl ⇌ Nc1ncccc1C(O)Cl + Cl	chlorination of a saturated carbon	-1.474	-1.429	24.1
Nc1ncccc1CO + ClCl ⇌ Nc1nc(Cl)ccc1CO + Cl	chlorination of the aromatic ring	-1.398	-1.374	23.2
Nc1ncccc1CO + ClCl ⇌ Nc1nccc(Cl)c1CO + Cl	chlorination of the aromatic ring	-1.307	-1.283	21.7
Nc1ncccc1CO ⇌ Nc1ncccc1C=O + [H][H]	loss of hydrogen from the alcohol	0.464	0.085	-1.4
O=Cc1cccnc1O + ClCl ⇌ O=Cc1cc(Cl)cnc1O + Cl	chlorination of the aromatic ring	-1.172	-1.155	19.5
O=Cc1cccnc1O + C#N ⇌ N#CC(O)c1cccnc1O	addition of hydrogen cyanide to the carbonyl group	-0.366	0.088	-1.5
O=Cc1cccnc1O + O ⇌ Oc1ncccc1C(O)O	hydration of the carbonyl group	-0.076	0.391	-6.6
O=Cc1cccnc1O + C ⇌ C=O + Cc1cccnc1O	exchange of groups with methane	0.534	0.441	-7.4
O=Cc1cccnc1O + O[N+](=O)[O-] ⇌ O=Cc1ccc([N+](=O)[O-])nc1O + O	nitration of the aromatic ring with nitric acid	-1.150	-1.096	18.5
O=Cc1cccnc1O + CO ⇌ COC(O)c1cccnc1O	addition of methanol to the carbonyl group	-0.310	0.217	-3.7
O=Cc1cccnc1O + CN ⇌ CN=Cc1cccnc1O + O	imine formation with methylamine	-0.321	-0.265	4.5
O=Cc1cccnc1O + [H][H] ⇌ OCc1cccnc1O	hydrogenation of the C=O bond	-0.588	-0.256	4.3
O=Cc1cccnc1S + C ⇌ C=O + Cc1cccnc1S	exchange of groups with methane	0.426	0.344	-5.8
O=Cc1cccnc1S + C#N ⇌ N#CC(O)c1cccnc1S	addition of hydrogen cyanide to the carbonyl group	-0.372	0.076	-1.3
O=Cc1cccnc1S + ClCl ⇌ O=Cc1c(Cl)ccnc1S + Cl	chlorination of the aromatic ring	-1.135	-1.121	19.0
O=Cc1cccnc1S + CO ⇌ COC(O)c1cccnc1S	addition of methanol to the carbonyl group	-0.391	0.139	-2.3
O=Cc1cccnc1S + CN ⇌ CN=Cc1cccnc1S + O	imine formation with methylamine	-0.261	-0.204	3.5
O=Cc1cccnc1S + NO ⇌ ON=Cc1cccnc1S + O	oxime formation	-0.548	-0.528	8.9
O=Cc1cccnc1S + ClCl ⇌ O=Cc1ccc(Cl)nc1S + Cl	chlorination of the aromatic ring	-1.319	-1.297	21.9
O=Cc1cccnc1S + O[N+](=O)[O-] ⇌ O=Cc1c([N+](=O)[O-])ccnc1S + O	nitration of the aromatic ring with nitric acid	-0.930	-0.879	14.9
OCc1cccnc1O + ClCl ⇌ Oc1ncccc1C(O)Cl + Cl	chlorination of a saturated carbon	-1.439	-1.389	23.5
OCc1cccnc1O + O[N+](=O)[O-] ⇌ O=[N+]([O-])c1ccc(CO)c(O)n1 + O	nitration of the aromatic ring with nitric acid	-1.257	-1.197	20.2
OCc1cccnc1O + O[N+](=O)[O-] ⇌ O=[N+]([O-])c1cnc(O)c(CO)c1 + O	nitration of the aromatic ring with nitric acid	-1.268	-1.209	20.4
OCc1cccnc1O + ClCl ⇌ OCc1ccc(Cl)nc1O + Cl	chlorination of the aromatic ring	-1.316	-1.296	21.9
OCc1cccnc1O ⇌ O=Cc1cccnc1O + [H][H]	loss of hydrogen from the alcohol	0.588	0.256	-4.3
OCc1cccnc1O + C ⇌ CO + Cc1cccnc1O	exchange of groups with methane	0.183	0.099	-1.7
OCc1cccnc1O + ClCl ⇌ OCc1c(Cl)ccnc1O + Cl	chlorination of the aromatic ring	-1.257	-1.214	20.5